Computed conformers (gas phase, atoms numbered as in the SMILES, hydrogens last, ±0.4 kJ/mol):

C1CC[C@]23CSCS[C@@H]2CC[C@H]3C1:

| conformer | shape | relative energy (kJ/mol) |
| --- | --- | --- |
| 1 | C5 on C4 axial; C9 on C4 equatorial; C11 on C12 equatorial; C3 on C4 axial; C12 on C4 equatorial; C10 on C9 equatorial | 0.0 |
| 2 | differs in other angles | 8.9 |

C1CC[C@]23CSCS[C@@H]2CC[C@@H]3C1:

| conformer | shape | relative energy (kJ/mol) |
| --- | --- | --- |
| 1 | differs in other angles | 0.0 |
| 2 | differs in other angles | 22.0 |

C1CC[C@]23NCC[C@H]2CC[C@@H]3C1:

| conformer | shape | relative energy (kJ/mol) |
| --- | --- | --- |
| 1 | N5 on C4 equatorial; C8 on C4 axial; C10 on C11 equatorial | 0.0 |
| 2 | differs in other angles | 5.5 |
| 3 | differs in other angles | 9.5 |
| 4 | differs in other angles | 12.1 |

C1CC[C@]23NCC[C@@H]2CC[C@@H]3C1:

| conformer | shape | relative energy (kJ/mol) |
| --- | --- | --- |
| 1 | N5 on C4 axial; C8 on C4 equatorial; C10 on C11 axial | 0.0 |
| 2 | differs in other angles | 16.7 |